Computed proton affinities (gas phase, 298.15 K, machine-learned potential, ±0.6 kcal/mol):

COCCC(=O)C(=O)CF

ion formed	atom	proton affinity (kcal/mol)
C[OH+]CCC(=O)C(=O)CF	O	201.5

COCCC(=O)C(C)=O

ion formed	atom	proton affinity (kcal/mol)
C[OH+]CCC(=O)C(C)=O	O	206.6
COCCC(=[OH+])C(C)=O	O	196.0

COc1ccc(CC(=O)C(C)=O)cc1

ion formed	atom	proton affinity (kcal/mol)
COc1ccc(CC(=[OH+])C(C)=O)cc1	O	200.2
COc1ccc(CC(=O)C(C)=[OH+])cc1	O	197.6
C[OH+]c1ccc(CC(=O)C(C)=O)cc1	O	187.8

CP(C)CC(=O)C(=O)COC(F)(F)F

ion formed	atom	proton affinity (kcal/mol)
C[PH+](C)CC(=O)C(=O)COC(F)(F)F	P	221.9
CP(C)CC(=[OH+])C(=O)COC(F)(F)F	O	195.4

CP(C)CC(=O)C(=O)C[N+](=O)[O-]

ion formed	atom	proton affinity (kcal/mol)
C[PH+](C)CC(=O)C(=O)C[N+](=O)[O-]	P	222.7
CP(C)CC(=[OH+])C(=O)C[N+](=O)[O-]	O	192.5

CP(C)CC(=O)C(=O)Cc1cccs1

ion formed	atom	proton affinity (kcal/mol)
C[PH+](C)CC(=O)C(=O)Cc1cccs1	P	225.7
CP(C)CC(=[OH+])C(=O)Cc1cccs1	O	200.7

CS(=O)(=O)CC(=O)C(=O)CC1CCC1

ion formed	atom	proton affinity (kcal/mol)
CS(=O)(=O)CC(=O)C(=[OH+])CC1CCC1	O	199.0
CS(=O)(=[OH+])CC(=O)C(=O)CC1CCC1	O	198.9
CS(=O)(=O)CC(=[OH+])C(=O)CC1CCC1	O	186.4

CS(=O)(=O)CC(=O)C(=O)CS(C)(=O)=O

ion formed	atom	proton affinity (kcal/mol)
CS(=O)(=O)CC(=O)C(=O)CS(C)(=O)=[OH+]	O	198.2

CSCC(=O)C(C)=O

ion formed	atom	proton affinity (kcal/mol)
CSCC(=[OH+])C(C)=O	O	200.4
C[SH+]CC(=O)C(C)=O	S	197.6
CSCC(=O)C(C)=[OH+]	O	196.3

C[Si](C)(C)CC(=O)C(=O)C[N+](=O)[O-]

ion formed	atom	proton affinity (kcal/mol)
C[Si](C)(C)CC(=[OH+])C(=O)C[N+](=O)[O-]	O	196.1
C[Si](C)(C)CC(=O)C(=[OH+])C[N+](=O)[O-]	O	184.1

Cc1ccc(CC(=O)C(=O)CC(C)C)cc1

ion formed	atom	proton affinity (kcal/mol)
Cc1ccc(CC(=[OH+])C(=O)CC(C)C)cc1	O	199.2
Cc1ccc(CC(=O)C(=[OH+])CC(C)C)cc1	O	198.7

Cc1ccc(CC(=O)C(=O)CCl)cc1

ion formed	atom	proton affinity (kcal/mol)
Cc1ccc(CC(=[OH+])C(=O)CCl)cc1	O	195.1
Cc1ccc(CC(=O)C(=[OH+])CCl)cc1	O	191.3